**Enthalpies of isomers (calculated, gas phase, 298.15 K)**

C6H9F3 (±0.008 eV)

isomer: ΔH relative to the lowest isomer listed (eV)
- CCC/C=C/C(F)(F)F: 0.000
- CCC/C=C\C(F)(F)F: 0.091

C8H12F2O (±0.02 eV)

- CC(C)/C=C/C(=O)CC(F)F: 0.000
- C=C[C@@H](O/C=C\CC)C(F)F: 1.198
- C=C[C@@H](C)OC/C=C/C(F)F: 1.225
- CC(C)(C)C(=C=O)CC(F)F: 0.259

C14H10N2OS (±0.03 eV)

- N#Cc1ccc(C[C@@](O)(C#N)c2cccs2)cc1: 1.469
- N#Cc1ccc([C@@](O)(C#N)Cc2cccs2)cc1: 1.489
- O=C(Nc1cc2ccsc2cn1)c1ccccc1: 0.000
- O=C(Cc1cnsn1)c1ccc2ccccc2c1: 0.560
- O=C(Nc1cccnc1)c1scc2ccccc12: 0.627

C11H11NO (±0.02 eV)

- Cc1ccc(CC(=O)CC#N)cc1: 0.000
- CC#CCC(=O)c1ccc(N)cc1: 1.223
- CC#CC(=O)Cc1ccc(N)cc1: 1.412
- C#CC/C(=N\O)c1ccc(C)cc1: 2.960
- C#C/C(CCc1ccccc1)=N\O: 3.066

C8H16FN3O2 (±0.03 eV)

- CC[C@@H]1C[C@](C(N)=O)([C@@H](O)F)NCN1: 0.000
- C[C@@](O)(/C=N/O)C[C@@H]1NCC[C@]1(N)F: 2.010

C4H8FNO2S (±0.008 eV)

- CS(=O)(=O)/C=N/CCF: 0.000
- CS(=O)(=O)/C=N\CCF: 0.125

C10H14O2 (±0.01 eV)

- C=CCCC(=O)/C=C(\O)C1CC1: 0.000
- C=CCCC(=O)/C=C(/O)C1CC1: 0.543

C18H32 (±0.012 eV)

- C[C@@H]1C[C@@H]2CC[C@H](C(C)(C)C)[C@H]2[C@@H]2CCCC[C@@H]21: 0.196
- C[C@@H]1C[C@H]2CC[C@@H](C(C)(C)C)[C@@H]2[C@@H]2CCCC[C@@H]21: 0.154
- C[C@@H]1C[C@H]2CC[C@@H](C(C)(C)C)[C@H]2[C@@H]2CCCC[C@@H]21: 0.390
- C[C@@H]1C[C@@H]2CC[C@H](C(C)(C)C)[C@H]2[C@H]2CCCC[C@@H]21: 0.000